## Reaction enthalpies from bond strengths (computed, isolated molecules, 298.15 K, bond dissociation enthalpies in kJ/mol, machine-learned potential, ±1.7 kJ/mol)

C=NCN + water, O -> NCO + C=N: ΔH 30 kJ/mol
  broken: C-N in C=NCN 288, O-H in water, O 496
  formed: C-O in NCO 387, N-H in C=N 367